## Computed reaction enthalpies from bond strengths (gas phase, 298.15 K, bond dissociation enthalpies in kJ/mol, machine-learned potential, ±2 kJ/mol)

O=C(O)c1ccon1 + ClCl (chlorine) → Clc1ccon1 + O=C(O)Cl; broken C-C in O=C(O)c1ccon1 448.3, Cl-Cl in ClCl (chlorine) 242.0; formed C-Cl in Clc1ccon1 409.7, C-Cl in O=C(O)Cl 352.0; ΔH 690.3 - 761.7 = -71.4 kJ/mol